Computed positions (Å), a relaxed molecule. Atoms in the order of the SMILES, hydrogens last

atom  x (Å)   y (Å)   z (Å)
N1    3.733   3.982   -1.025
C2    3.080   3.105   -0.642
C3    2.267   2.021   -0.172
C4    1.173   2.278   0.658
C5    0.391   1.228   1.115
C6    0.683   -0.091  0.752
C7    -0.173  -1.229  1.233
C8    -1.551  -1.299  0.584
O9    -2.309  -0.187  1.013
C10   -1.503  -1.325  -0.935
N11   -2.877  -1.283  -1.435
C12   1.778   -0.330  -0.078
C13   2.570   0.712   -0.541
H14   0.946   3.295   0.943
H15   -0.461  1.425   1.749
H16   -0.327  -1.146  2.311
H17   0.342   -2.173  1.051
H18   -2.030  -2.225  0.931
H19   -3.030  -0.116  0.373
H20   -0.991  -0.429  -1.283
H21   -0.932  -2.196  -1.275
H22   -3.311  -2.194  -1.382
H23   -2.904  -0.996  -2.403
H24   2.018   -1.345  -0.364
H25   3.420   0.518   -1.179

SMILES: N#Cc1ccc(C[C@@H](O)CN)cc1